Computed geometry (gas phase, Å, at the energy minimum)

CC(=O)C/N=C/C=C\c1ccc(C#N)cc1, C13H12N2O

28
CC(=O)C/N=C/C=C\c1ccc(C#N)cc1
C 2.0904 -1.3093 0.2773
C 1.0108 -1.3780 -0.6967
H -0.7007 0.8166 4.8817
H -1.7986 -0.8690 -4.5365
H 1.1710 -0.5214 3.9815
H 0.4240 1.0691 0.0682
C -1.2008 1.6716 2.9758
C 0.5920 0.1088 3.3199
H 2.8677 -0.7652 2.1330
C -1.0413 -0.0930 -4.4255
H 0.0041 -1.1243 -0.3579
H 2.9986 -1.8288 0.0021
H 0.3377 -2.2311 -3.7081
N -3.1675 3.0726 3.9191
H -1.4961 0.8912 -4.4703
C -0.4559 0.8561 3.8306
C 0.1131 -1.6943 -2.7876
H -0.7849 -2.1558 -2.3540
O -0.0579 0.6646 -2.3907
C -0.2971 -0.2608 -3.1303
H -0.3376 -0.2075 -5.2512
H -1.4447 2.3918 0.9676
C -2.2875 2.4486 3.4969
C -0.8802 1.7411 1.6192
N 1.2460 -1.7456 -1.8972
C 2.0218 -0.6758 1.4614
C 0.1683 0.9856 1.1156
C 0.9052 0.1421 1.9560

Rotational constants (GHz): 0.847, 0.267, 0.210

CC(=O)C/N=C\C=C\c1ccc(C#N)cc1, C13H12N2O

28
CC(=O)C/N=C\C=C\c1ccc(C#N)cc1
C 0.9528 -1.0281 -0.3557
H 0.0453 1.5548 -0.5298
C 3.5403 1.0406 -2.1076
C -3.0557 -1.4803 0.8528
C 1.6097 0.1318 -0.9560
C -0.3378 -1.0963 0.0143
H 3.3542 -0.9980 -1.4900
N 4.1482 4.3038 -3.2304
C 1.0139 1.3998 -0.9840
C 1.6642 2.4714 -1.5692
H -4.3123 -0.9044 3.4110
N -2.0549 -2.5301 1.0547
H -2.8704 -0.0708 4.0325
H -0.9950 -0.2478 -0.1119
H -4.0376 -1.9413 0.9557
H -2.9883 -1.0053 -0.1256
C 3.6042 3.4054 -2.7420
C -2.8849 -0.4096 1.9227
C -0.8632 -2.3012 0.6438
C 2.9297 2.2941 -2.1373
H 1.5783 -1.9038 -0.2112
H -0.1441 -3.1042 0.7976
C 2.8814 -0.0256 -1.5157
H 1.2049 3.4487 -1.5848
H 4.5202 0.9106 -2.5426
H -2.8042 -1.7937 3.5436
O -2.4708 0.6935 1.6374
C -3.2282 -0.8140 3.3274

Rotational constants (GHz): 1.382, 0.194, 0.175

CC(=O)C/N=C/C=C/c1ccc(Cl)cc1, C12H12ClNO

27
CC(=O)C/N=C/C=C/c1ccc(Cl)cc1
H -0.4100 -2.1555 -3.2428
Cl 2.2317 0.4107 -6.3768
C 0.2570 -1.3140 -3.3765
C 1.4682 0.5493 -2.4669
N -0.2500 -0.0240 2.5156
C 0.6013 -0.5328 -2.2700
C 0.2154 -0.2097 0.1891
C 1.9699 0.8415 -3.7244
H -1.0077 -1.5742 1.3659
H 2.6398 1.6752 -3.8736
C 0.7506 -1.0327 -4.6437
H 1.7603 1.1704 -1.6323
C -1.3425 1.9075 4.3114
C -1.7841 0.4740 4.3822
C 1.6059 0.0466 -4.8069
C -0.4030 -0.6612 1.4209
H -0.5742 -1.7703 -0.9447
H 0.4792 -1.6398 -5.4942
C -0.9196 -0.5635 3.6781
O -2.7672 0.1199 4.9923
H -0.2846 1.9895 4.5583
H -1.9470 2.5067 4.9845
H -0.1555 -0.8543 4.4066
H -1.5419 -1.4386 3.4678
C 0.0447 -0.8784 -0.9640
H 0.8105 0.6916 0.2561
H -1.4471 2.2657 3.2878

Rotational constants (GHz): 2.344, 0.127, 0.123

CC(=O)C/N=C/C=C\c1ccc(Cl)cc1, C12H12ClNO

27
CC(=O)C/N=C/C=C\c1ccc(Cl)cc1
H -1.2306 0.1452 -0.1559
H -0.1148 -0.7733 -3.5517
H 0.9921 -0.2721 0.0558
C -0.8023 3.1230 -2.5860
H -0.7051 3.9614 -3.2593
H 0.0985 1.7161 -3.9180
C 0.3523 -1.8246 4.0456
C 1.5404 -1.9954 1.7808
C 0.6122 -1.4746 -1.7304
H 1.3091 -1.4805 4.4381
C -0.3551 1.8605 -2.9464
H -0.4669 -1.3095 4.5368
C -1.0833 0.9758 -0.8326
H 2.0080 -2.8521 2.2644
O -0.6879 -1.1400 2.0133
H 0.8663 -2.4370 -2.1546
H 0.2851 -2.8942 4.2487
N 1.2690 -2.2982 0.3975
H -2.0245 2.3848 0.4909
C -0.4662 0.7739 -2.0724
C 0.0241 -0.5428 -2.5016
Cl -1.9651 4.8674 -0.8862
C -1.5416 2.2342 -0.4630
C 0.9687 -1.2930 -0.3318
H 2.2251 -1.1443 1.8990
C 0.2827 -1.6096 2.5589
C -1.3902 3.2991 -1.3399

Rotational constants (GHz): 0.849, 0.252, 0.201

CC(=O)C/N=C/C=C\c1ccc([N+](=O)[O-])cc1, C12H12N2O3

29
CC(=O)C/N=C/C=C\c1ccc([N+](=O)[O-])cc1
C -4.3453 -0.1668 -1.6268
C 2.1164 -1.8457 1.9680
H -4.9467 0.2959 -0.8444
O -1.9922 -0.5449 -1.5582
C 2.0618 1.4251 -0.7249
C -0.3973 1.7394 -0.9015
C 1.1491 -1.8267 0.9758
N 2.1372 -2.9642 2.9176
C 3.0404 0.2054 1.1895
O 3.0138 -2.9679 3.7699
H 0.3927 -0.7562 -0.7088
H 1.1220 2.8403 -1.9606
C 0.9852 2.0422 -1.2429
C -2.6692 1.7334 -1.2378
H 0.4390 -2.6351 0.9038
C -2.9052 0.2442 -1.4949
H -2.8494 1.8742 -0.1633
H -4.7279 0.1914 -2.5833
H -0.5815 1.1630 0.0077
H 3.7770 0.9938 1.2662
C 2.0581 0.2782 0.1941
H -3.4253 2.3105 -1.7682
N -1.3517 2.1623 -1.6370
O 1.2750 -3.8226 2.8013
H -4.4316 -1.2475 -1.5818
C 1.1273 -0.7629 0.0846
H 3.8148 -0.9098 2.8682
H 3.0406 1.7997 -1.0003
C 3.0728 -0.8486 2.0882

Rotational constants (GHz): 0.768, 0.227, 0.181

CC(=O)C/N=C\C=C\c1ccc([N+](=O)[O-])cc1, C12H12N2O3

29
CC(=O)C/N=C\C=C\c1ccc([N+](=O)[O-])cc1
H -2.4396 -0.0328 -0.5434
C 0.4000 2.4254 4.1705
H 0.8263 3.3503 4.5618
O 2.5833 -4.1396 -3.2540
H 0.6987 3.1392 0.7892
C -0.7973 1.0275 0.2021
C 0.8119 2.2696 2.7351
H -2.3930 -1.6846 -2.2504
H -2.7035 1.8109 0.8668
C -1.3564 0.0250 -0.4978
C -1.3292 -1.8302 -2.1208
C -0.6285 -1.0119 -1.2285
C 0.1798 3.2371 1.7426
O 0.7103 -4.7216 -4.1744
H 0.7532 1.5839 4.7573
H 0.3002 4.2570 2.1065
C 1.4082 -2.2021 -1.7745
H 1.3029 -0.6229 -0.3480
O 1.5849 1.4139 2.3612
H 0.2773 1.1205 0.2689
H -0.6837 2.5180 4.2341
C 0.7473 -1.2191 -1.0581
C 0.6806 -2.9842 -2.6613
H 2.4653 -2.3769 -1.6526
N 1.3780 -4.0283 -3.4210
H -1.2086 -3.4549 -3.5403
C -1.6294 1.9781 0.9289
C -0.6819 -2.8195 -2.8465
N -1.2571 2.9718 1.6466

Rotational constants (GHz): 1.227, 0.165, 0.149